Calculated positions (Å) and forces (eV/Å, ±0.009), distorted molecules. Atoms in the order of the SMILES, hydrogens last

C=CC/C=C/C=C\C=C\NC(C)=O

Energy above the relaxed shape: 1.414 eV

28
positions, forces
C 5.565 -0.514 2.582 -0.008 0.002 -0.026
C 4.508 -0.457 1.774 0.018 0.014 0.022
C 3.146 -0.987 2.123 -0.002 -0.038 -0.001
C 2.125 0.109 2.181 -0.001 0.035 0.024
C 1.059 0.195 1.373 0.016 -0.045 -0.020
C 0.094 1.274 1.438 -0.101 -0.056 -0.131
C -0.999 1.411 0.655 -0.129 0.203 0.049
C -1.417 0.510 -0.395 5.999 -2.357 3.048
C -2.396 0.564 -1.151 -9.126 8.286 -0.951
N -2.964 -0.103 -2.137 1.112 -3.147 -1.552
C -4.095 0.153 -2.872 -0.403 0.665 0.167
C -4.388 -0.847 -3.961 0.094 -0.044 0.054
O -4.791 1.127 -2.670 0.117 -0.193 -0.045
H 6.521 -0.105 2.288 -0.006 -0.003 0.005
H 5.500 -0.976 3.558 -0.001 -0.005 0.007
H 4.601 0.020 0.805 -0.004 -0.002 -0.004
H 3.204 -1.498 3.088 0.000 0.012 -0.013
H 2.833 -1.724 1.380 0.008 0.014 0.014
H 2.291 0.886 2.922 0.001 -0.011 -0.009
H 0.911 -0.585 0.633 -0.006 0.023 0.014
H 0.279 2.034 2.187 -0.019 0.009 -0.008
H -1.633 2.275 0.816 -0.050 0.009 -0.029
H -0.821 -0.371 -0.600 0.718 -0.189 0.438
H -3.162 1.594 -0.968 2.125 -2.745 -0.423
H -2.431 -0.928 -2.347 -0.345 -0.488 -0.663
H -5.460 -1.015 -3.998 -0.002 0.023 0.017
H -3.873 -1.795 -3.816 -0.007 0.022 -0.006
H -4.080 -0.422 -4.915 0.004 0.006 0.023

O=C[C@H](/C=C\Cl)c1ccc(F)cc1

Energy above the relaxed shape: 0.537 eV

21
positions, forces
O 2.636 0.466 -1.944 1.982 -1.638 -1.886
C 1.930 1.028 -1.206 -2.829 2.362 2.228
C 1.325 0.454 0.111 1.185 -0.361 -1.891
C 2.033 -0.809 0.401 0.107 -1.920 3.196
C 2.149 -1.311 1.687 0.435 -0.167 -2.772
Cl 1.565 -0.511 3.056 -0.256 0.462 0.667
C -0.138 0.253 -0.094 -1.493 1.970 2.017
C -0.697 -0.462 -1.126 3.425 -1.317 -1.943
C -2.012 -0.616 -1.306 -3.640 -0.203 0.014
C -2.903 -0.011 -0.389 0.523 -0.778 -1.457
F -4.232 -0.152 -0.564 0.379 -0.029 0.059
C -2.426 0.736 0.635 0.640 0.595 0.748
C -1.039 0.910 0.801 -0.237 -1.702 -1.680
H 1.546 2.069 -1.421 0.279 -0.468 0.050
H 1.516 1.184 0.873 -0.099 0.390 0.508
H 2.368 -1.473 -0.386 0.068 0.309 -0.105
H 2.620 -2.280 1.911 -0.273 0.639 -0.248
H 0.006 -0.957 -1.877 -0.981 0.684 1.071
H -2.470 -1.192 -2.119 0.489 0.246 0.293
H -3.136 1.180 1.298 -0.172 0.291 0.402
H -0.687 1.442 1.638 0.467 0.636 0.732

N=C(CC(F)(F)F)OCC(N)=O

Energy above the relaxed shape: 0.466 eV

19
positions, forces
N -0.174 2.199 0.516 0.543 -0.468 -0.806
C 0.398 1.074 0.228 0.449 3.445 1.045
C 1.773 0.923 -0.325 0.557 -0.646 -2.428
C 1.701 0.292 -1.780 0.776 -0.166 3.039
F 0.937 1.018 -2.529 -0.862 0.432 -1.237
F 1.210 -0.976 -1.723 0.457 0.714 -0.472
F 2.934 0.270 -2.298 -0.313 -0.373 -0.193
O -0.124 -0.066 0.596 -0.617 -1.343 -0.443
C -1.450 -0.029 1.085 0.100 -0.409 3.416
C -2.046 -1.428 1.141 0.319 -0.400 -1.421
N -1.376 -2.346 0.373 0.752 1.030 -0.049
O -3.079 -1.660 1.736 0.406 0.147 0.030
H 0.363 3.027 0.186 -0.343 -1.075 0.253
H 2.309 1.881 -0.492 -0.550 -0.575 0.455
H 2.381 0.230 0.249 -0.016 0.113 0.236
H -2.094 0.651 0.572 -0.204 0.399 -0.486
H -1.405 0.275 2.194 -0.178 -0.051 -1.661
H -1.744 -3.259 0.306 -0.374 -0.766 0.025
H -0.529 -2.123 -0.163 -0.904 -0.007 0.694

CO[C@H]1O[C@H]1[S@](C)=O

Energy above the relaxed shape: 4.733 eV

16
positions, forces
C -1.728 -0.845 2.350 0.937 2.225 -4.392
O -0.645 0.082 1.481 -1.639 -0.685 3.431
C 0.397 -0.670 1.058 -4.087 2.170 1.366
O 0.124 -1.075 -0.261 -5.699 -8.198 -2.652
C 1.014 -0.255 -0.083 4.410 9.080 -2.538
S 0.495 1.475 -0.850 -1.372 -0.238 0.143
C 0.383 0.967 -2.691 6.747 -15.836 13.650
O 1.598 2.420 -0.668 1.037 0.436 -0.117
H -2.442 -0.095 2.727 0.744 -0.458 0.242
H -1.137 -1.425 3.045 -0.361 -0.174 -0.019
H -2.195 -1.297 1.407 0.565 -0.296 2.016
H 0.775 -1.364 1.675 1.369 -2.473 2.051
H 1.979 -0.385 -0.350 3.386 -0.710 -0.802
H 0.217 1.626 -3.167 -4.253 15.089 -11.009
H 1.392 0.517 -2.778 -0.292 0.660 -0.743
H -0.216 0.108 -2.583 -1.493 -0.593 -0.626

O=P(O)(O)OCF

Energy above the relaxed shape: 0.117 eV

11
positions, forces
O 0.169 -0.405 1.690 0.556 0.274 -2.052
P 0.698 -0.348 0.298 -1.537 -1.463 1.828
O 2.181 0.023 0.100 1.463 -0.121 0.047
O 0.602 -1.771 -0.454 0.154 0.958 0.171
O 0.039 0.743 -0.655 -0.266 -0.562 0.391
C -1.286 1.134 -0.357 0.309 0.835 -0.456
F -2.191 0.228 -0.830 0.283 -0.086 0.093
H 2.816 -0.561 0.560 -0.667 0.478 -0.374
H -0.165 -2.279 -0.180 -0.047 0.083 0.115
H -1.410 2.070 -0.913 -0.171 -0.279 0.259
H -1.413 1.246 0.716 -0.076 -0.116 -0.022

C=CCNC(=O)NS

Energy above the relaxed shape: 0.275 eV

16
positions, forces
C 1.308 -0.229 2.675 -0.086 0.396 0.595
C 1.032 -0.525 1.420 0.602 -0.372 -0.654
C 1.101 0.450 0.279 -0.162 -1.140 -0.498
N -0.155 0.455 -0.453 -1.154 1.262 0.768
C -0.405 -0.385 -1.479 3.946 -1.730 0.429
O 0.487 -1.134 -1.953 -1.533 1.312 0.411
N -1.658 -0.470 -1.917 -3.169 0.511 -1.246
S -2.981 0.546 -1.438 0.576 -1.245 0.174
H 1.542 0.772 2.969 0.115 0.562 0.045
H 1.281 -0.930 3.487 -0.023 -0.416 -0.004
H 0.865 -1.556 1.154 -0.284 -0.159 -0.176
H 1.342 1.425 0.643 -0.072 0.758 0.165
H 1.860 0.169 -0.460 -0.076 -0.110 0.310
H -0.980 0.850 0.024 0.834 -0.332 -0.490
H -1.789 -1.030 -2.761 0.172 0.340 0.581
H -2.763 1.639 -2.154 0.315 0.362 -0.410